## Reaction thermochemistry, calculated (gas phase, 298.15 K, from a machine-learned potential, ±0.8 kcal/mol)

reaction	reaction enthalpy (kcal/mol)
N=C=NC[SiH3] + ClCl (chlorine) ⇌ N=C=NC([SiH3])Cl + Cl (hydrogen chloride)	-29.1
N=C=NCc1ccc(C(F)(F)F)cc1 + ClCl (chlorine) ⇌ N=C=NC(Cl)c1ccc(C(F)(F)F)cc1 + Cl (hydrogen chloride)	-29.2
N=C=NCc1ccc(C(F)(F)F)cc1 + ClCl (chlorine) ⇌ N=C=NCc1ccc(C(F)(F)F)cc1Cl + Cl (hydrogen chloride)	-29.0
N=C=NCc1ccc(F)cc1 + O[N+](=O)[O-] (nitric acid) ⇌ N=C=NCc1ccc(F)c([N+](=O)[O-])c1 + O (water)	-22.5
N=C=NCc1ccc(F)cc1 + C (methane) ⇌ CN=C=N + Cc1ccc(F)cc1	3.7